Computed reaction enthalpies from bond strengths (isolated molecules, 298.15 K, bond dissociation enthalpies in kJ/mol, ±2 kJ/mol):

COC1(P(C)C)CC1Cl + N → CP(C)N + COC1CC1Cl: ΔH -15 kJ/mol
  broken: P-C in COC1(P(C)C)CC1Cl 309, N-H in N 449
  formed: P-N in CP(C)N 343, C-H in COC1CC1Cl 430